Computed positions (Å) and forces (eV/Å, ±0.009), a distorted molecule. Atoms in the order of the SMILES, hydrogens last

CSCC(=O)/C=C/c1ccc(N)cc1

Energy above the relaxed shape: 1.848 eV

| atom | x (Å) | y (Å) | z (Å) | Fx (eV/Å) | Fy (eV/Å) | Fz (eV/Å) |
| --- | --- | --- | --- | --- | --- | --- |
| C1 | -4.457 | 0.787 | -1.512 | -5.021 | 1.628 | -0.227 |
| S2 | -3.257 | 0.744 | -2.728 | 1.393 | -0.789 | -0.831 |
| C3 | -2.783 | -1.033 | -2.550 | 3.241 | 2.183 | -1.175 |
| C4 | -2.189 | -1.237 | -1.223 | 0.358 | 0.277 | 3.307 |
| O5 | -2.769 | -1.773 | -0.272 | -0.501 | -0.168 | -1.414 |
| C6 | -0.886 | -0.627 | -0.904 | 2.009 | 0.363 | 1.491 |
| C7 | -0.275 | -0.806 | 0.348 | -0.301 | -0.855 | -0.835 |
| C8 | 1.116 | -0.376 | 0.766 | -2.902 | 0.908 | -1.590 |
| C9 | 1.591 | -0.615 | 2.037 | -3.151 | -2.688 | 0.234 |
| C10 | 2.769 | -0.256 | 2.484 | 2.258 | 2.759 | -3.138 |
| C11 | 3.582 | 0.572 | 1.652 | -2.009 | -0.062 | -0.993 |
| N12 | 4.825 | 0.940 | 2.024 | 0.122 | -3.593 | 4.027 |
| C13 | 3.087 | 1.040 | 0.434 | -3.162 | -2.627 | 0.557 |
| C14 | 1.791 | 0.516 | -0.021 | 3.283 | 1.675 | -0.836 |
| H15 | -4.949 | 1.853 | -1.536 | 1.199 | -1.713 | 0.108 |
| H16 | -5.393 | 0.152 | -1.779 | 1.656 | 0.633 | 0.398 |
| H17 | -4.201 | 0.580 | -0.506 | 0.673 | -0.263 | 0.852 |
| H18 | -1.911 | -1.107 | -3.296 | -1.665 | -0.389 | 0.666 |
| H19 | -3.607 | -1.633 | -2.659 | -1.767 | -1.534 | -0.793 |
| H20 | -0.388 | -0.001 | -1.659 | -0.229 | -0.436 | 0.299 |
| H21 | -0.819 | -1.439 | 1.109 | 0.503 | 0.789 | -1.028 |
| H22 | 0.975 | -1.271 | 2.653 | 0.052 | 0.224 | 0.043 |
| H23 | 3.097 | -0.503 | 3.391 | 1.268 | -1.035 | 3.509 |
| H24 | 4.867 | 0.972 | 3.048 | 0.441 | -0.209 | -0.605 |
| H25 | 5.110 | 1.762 | 1.711 | 1.532 | 4.232 | -2.027 |
| H26 | 3.676 | 1.663 | -0.156 | 0.720 | 0.979 | -0.993 |
| H27 | 1.476 | 0.817 | -1.042 | 0.001 | -0.288 | 0.993 |